Geometry of C=C[C@@H](N/C=C\OC)C(N)=O, C7H12N2O2 (calculated, isolated molecules, Å, at the energy minimum)

Rotational constants (GHz): 2.106, 0.552, 0.488

23
C7H12N2O2
O -3.609 1.616 0.052
C -1.168 1.245 1.433
H -1.905 1.894 1.886
C -1.261 1.133 -0.066
H 2.703 -3.175 0.515
H -3.879 -0.057 -1.803
H 3.512 -1.636 0.883
H 3.626 -2.336 -0.750
N -2.949 0.043 -1.441
H 0.478 -0.049 1.746
H 2.975 -0.015 -1.036
C -0.272 0.601 2.178
H 1.065 1.498 -1.350
H -2.161 -0.391 -1.888
N -0.400 0.130 -0.668
O 1.776 -1.552 -0.249
C -2.731 0.955 -0.470
C 2.978 -2.203 0.119
C 0.922 0.514 -0.931
H -0.266 0.719 3.252
C 1.969 -0.295 -0.759
H -0.421 -0.742 -0.152
H -0.983 2.100 -0.499